Calculated electron affinities of radicals (isolated molecules, 298.15 K, from a machine-learned potential, ±2 kJ/mol)

radical: anion, electron affinity (kJ/mol)
CC(C)[C]1CC(C(C)(C)C)OC1=O: CC(C)[C-]1CC(C(C)(C)C)OC1=O, 160.3
COCOC(=O)[CH]Cl: COCOC(=O)[CH-]Cl, 208.6
CC(C)(C)c1ccc(C[O])cn1: CC(C)(C)c1ccc(C[O-])cn1, 225.7
[C]#CCOC(=O)OCC: [C-]#CCOC(=O)OCC, 321.1